# Computed enthalpies of isomers (isolated molecules, 298.15 K)

## C4H6FNO2 (±0.8 kJ/mol)

{"isomer": "O=[N+]([O-])C/C=C/CF", "delta_h_relative_to_the_lowest_isomer_listed_kj_per_mol": 0.0}
{"isomer": "O=[N+]([O-])C/C=C\\CF", "delta_h_relative_to_the_lowest_isomer_listed_kj_per_mol": 5.2}

## C10H12 (±1.9 kJ/mol)

{"isomer": "CC#C[C@@H]1C=C[C@@H](C)C=C1", "delta_h_relative_to_the_lowest_isomer_listed_kj_per_mol": 0.0}
{"isomer": "C=C(C)[C@H]1C=C(C#CC)C1", "delta_h_relative_to_the_lowest_isomer_listed_kj_per_mol": 88.4}
{"isomer": "CC#C[C@H]1CC[C@@H]1C#CC", "delta_h_relative_to_the_lowest_isomer_listed_kj_per_mol": 133.5}